**Geometry (computed, isolated molecules, Å, at the energy minimum)**

18
C7H8N2O
O -0.718 1.839 -2.144
N 1.657 -2.267 -2.952
H 0.279 -0.714 3.880
C 1.592 -1.169 -2.597
C -1.454 1.187 0.029
N 0.584 0.357 -1.029
C 1.526 0.215 -2.109
H 1.188 0.869 -2.911
C -0.754 -0.374 2.073
C -0.387 -1.234 3.195
C -0.500 1.163 -1.158
H -1.277 -1.536 3.745
H 2.527 0.524 -1.809
H -1.538 2.229 0.337
C -1.084 0.340 1.159
H -2.430 0.899 -0.362
H 0.115 -2.134 2.845
H 0.674 -0.195 -0.193
SMILES: CC#CCC(=O)NCC#N

20
C7H9NO3
H -0.671 2.869 -0.042
H 1.996 -2.567 -1.233
H 0.022 0.117 -0.254
H 2.999 -2.968 0.161
H -2.081 2.008 -0.609
H 1.634 -4.000 -0.270
C -0.406 1.897 -1.912
C -0.494 -0.676 2.152
H -0.355 2.868 -3.503
C -0.994 1.948 -0.531
C 1.106 -2.171 0.633
C 1.980 -2.969 -0.222
H 0.003 -0.363 3.069
O 0.299 1.017 -2.332
O -0.766 2.967 -2.636
H -1.384 -1.227 2.455
O -1.709 1.383 2.058
C 0.385 -1.516 1.345
C -0.986 0.596 1.470
N -0.580 0.786 0.200
SMILES: CC#CCC(=O)NCC(=O)O